Computed heats of reaction (isolated molecules, 298.15 K, ±0.5 kcal/mol)

reaction	type	reaction enthalpy (kcal/mol)
NC1CC2NCOC12 + ClCl -> NC1CC2NC(Cl)OC12 + Cl	chlorination of a saturated carbon	-35.5
NC1CC2NCOC12 + [H][H] -> NCCC1COCN1	opening of the four-membered ring with hydrogen	-28.3
NC1CC2NCOC12 + [H][H] -> CC(N)C1CNCO1	opening of the four-membered ring with hydrogen	-32.3
NC1CC2NCOC12 + ClCl -> NC1CC2NCOC12Cl + Cl	chlorination of a saturated carbon	-35.5
NC1CCC(Br)CN1 + ClCl -> NC1(Cl)CCC(Br)CN1 + Cl	chlorination of a saturated carbon	-37.8
NC1CCC(Br)CN1 -> NC1CCC=CN1 + Br	loss of hydrogen bromide	13.8
NC1CCC(Br)CN1 + ClCl -> NC1NCC(Br)CC1Cl + Cl	chlorination of a saturated carbon	-31.9
NC1CCC(Br)CN1 + N -> NC1CCC(N)NC1 + Br	exchange of bromine for amino	5.7
NC1CCC(Br)CN1 -> NC1CC=CCN1 + Br	loss of hydrogen bromide	18.9
NC1CCC(Br)CN1 + Cl -> NC1CCC(Cl)CN1 + Br	exchange of bromine for chlorine	1.9
NC1CCC1CO -> NC1CCC1C=O + [H][H]	loss of hydrogen from the alcohol	18.5
NC1CCC1CO + ClCl -> NC1(Cl)CCC1CO + Cl	chlorination of a saturated carbon	-36.5
NC1CCC1CO + [H][H] -> NCCCCCO	opening of the four-membered ring with hydrogen	-29.2
NC1CCC1CO + [H][H] -> CCC(CN)CO	opening of the four-membered ring with hydrogen	-31.2
NC1CCC1CO -> C=C1CCC1N + O	loss of water	10.5
NC1CCC1CO + ClCl -> NC1C(Cl)CC1CO + Cl	chlorination of a saturated carbon	-32.4
NC1CCC1CO + C -> CC1CCC1N + CO	exchange of groups with methane	6.9